**Electron affinities of radicals, calculated (gas phase, 298.15 K, machine-learned potential, ±1.9 kJ/mol)**

radical: anion | electron affinity (kJ/mol)
- CCN1CC[N]CC1: CCN1CC[N-]CC1 | 82.9